# Reaction enthalpies from bond strengths, computed (isolated molecules, 298.15 K, bond dissociation enthalpies in kJ/mol, ±2 kJ/mol)

C=CCC=CC=Cc1ccncc1 + hydrogen fluoride, F -> C=CF + CC=CC=Cc1ccncc1: ΔH 43.8 kJ/mol
  broken: C-C in C=CCC=CC=Cc1ccncc1 327.1, F-H in hydrogen fluoride, F 570.3
  formed: C-F in C=CF 519.4, C-H in CC=CC=Cc1ccncc1 334.2